Computed deprotonation enthalpies of COC(=O)CC(C)(C)Cc1ccccc1 (isolated molecules, 298.15 K, ±0.6 kcal/mol)

{"ion_formed": "COC(=O)[CH-]C(C)(C)Cc1ccccc1", "atom": "C", "deprotonation_enthalpy_kcal_per_mol": 365.3}